Bond lengths and angles (calculated, gas phase, atoms numbered as in the SMILES, hydrogens last)

CC(=O)[C@H]1C(=O)OC[C@@H]1c1ccco1

bond: length (Å)
- C1-C2: 1.498
- C2=O3: 1.209
- C2-C4: 1.527
- C4-C5: 1.527
- C5=O6: 1.196
- C5-O7: 1.348
- O7-C8: 1.436
- C8-C9: 1.531
- C9-C10: 1.481
- C10:C11: 1.356
- C11:C12: 1.433
- C12:C13: 1.353
- C13:O14: 1.363
- C9-C4: 1.524
- O14:C10: 1.366

angle: value (degrees)
- C1-C2-O3: 123.5
- C1-C2-C4: 116.1
- O3-C2-C4: 120.5
- C2-C4-C5: 111.1
- C2-C4-C9: 114.5
- C5-C4-C9: 103.5
- C4-C5-O6: 127.7
- C4-C5-O7: 109.5
- O6-C5-O7: 122.8
- C5-O7-C8: 110.9
- O7-C8-C9: 105.8
- C8-C9-C10: 113.9
- C8-C9-C4: 102.0
- C10-C9-C4: 114.8

CC(=O)[C@H]1COC(=O)[C@H]1C(=O)O

bond: length (Å)
- C1-C2: 1.497
- C2=O3: 1.211
- C2-C4: 1.525
- C4-C5: 1.538
- C5-O6: 1.440
- O6-C7: 1.337
- C7=O8: 1.203
- C7-C9: 1.513
- C9-C10: 1.521
- C10=O11: 1.201
- C10-O12: 1.327
- C9-C4: 1.521

angle: value (degrees)
- C1-C2-O3: 123.6
- C1-C2-C4: 117.4
- O3-C2-C4: 119.0
- C2-C4-C5: 109.3
- C2-C4-C9: 109.8
- C5-C4-C9: 100.6
- C4-C5-O6: 106.1
- C5-O6-C7: 110.4
- O6-C7-O8: 123.5
- O6-C7-C9: 109.8
- O8-C7-C9: 126.7
- C7-C9-C10: 115.8
- C7-C9-C4: 103.3
- C10-C9-C4: 114.8

CC(=O)[C@H]1COC(=O)[C@H]1C(F)F

bond: length (Å)
- C1-C2: 1.502
- C2=O3: 1.211
- C2-C4: 1.520
- C4-C5: 1.539
- C5-O6: 1.430
- O6-C7: 1.359
- C7=O8: 1.191
- C7-C9: 1.520
- C9-C10: 1.514
- C10-F11: 1.366
- C10-F12: 1.353
- C9-C4: 1.523

angle: value (degrees)
- C1-C2-O3: 122.9
- C1-C2-C4: 116.5
- O3-C2-C4: 120.6
- C2-C4-C5: 108.6
- C2-C4-C9: 112.8
- C5-C4-C9: 100.0
- C4-C5-O6: 105.5
- C5-O6-C7: 110.4
- O6-C7-O8: 123.1
- O6-C7-C9: 108.6
- O8-C7-C9: 128.3
- C7-C9-C10: 113.0
- C7-C9-C4: 102.9
- C10-C9-C4: 117.5

CC(=O)[C@H]1COC(=O)[C@H]1C1CCC1

bond: length (Å)
- C1-C2: 1.505
- C2=O3: 1.211
- C2-C4: 1.515
- C4-C5: 1.524
- C5-O6: 1.437
- O6-C7: 1.354
- C7=O8: 1.196
- C7-C9: 1.521
- C9-C10: 1.524
- C10-C11: 1.545
- C11-C12: 1.544
- C12-C13: 1.544
- C9-C4: 1.540
- C13-C10: 1.548

angle: value (degrees)
- C1-C2-O3: 122.3
- C1-C2-C4: 116.1
- O3-C2-C4: 121.6
- C2-C4-C5: 113.9
- C2-C4-C9: 114.0
- C5-C4-C9: 101.7
- C4-C5-O6: 105.5
- C5-O6-C7: 110.4
- O6-C7-O8: 122.6
- O6-C7-C9: 109.9
- O8-C7-C9: 127.4
- C7-C9-C10: 108.8
- C7-C9-C4: 101.7
- C10-C9-C4: 114.6

CC(=O)[C@H]1COC(=O)[C@H]1[C@@H]1CO1

bond: length (Å)
- C1-C2: 1.501
- C2=O3: 1.211
- C2-C4: 1.521
- C4-C5: 1.525
- C5-O6: 1.439
- O6-C7: 1.349
- C7=O8: 1.195
- C7-C9: 1.525
- C9-C10: 1.507
- C10-C11: 1.457
- C11-O12: 1.436
- C9-C4: 1.539
- O12-C10: 1.429

angle: value (degrees)
- C1-C2-O3: 122.8
- C1-C2-C4: 116.3
- O3-C2-C4: 120.9
- C2-C4-C5: 113.7
- C2-C4-C9: 113.6
- C5-C4-C9: 102.1
- C4-C5-O6: 105.9
- C5-O6-C7: 110.7
- O6-C7-O8: 123.2
- O6-C7-C9: 110.0
- O8-C7-C9: 126.8
- C7-C9-C10: 109.3
- C7-C9-C4: 102.6
- C10-C9-C4: 114.2